A molecule relaxed and distorted, computed positions (bohr). Atoms in the order of the SMILES, hydrogens last

C=C[C@H](S/C=C/CO)c1ccc(N)cc1

Relaxed:
30
positions
C -0.313 -1.000 -7.323
C 0.155 0.945 -5.802
C 2.021 1.024 -3.657
S 3.708 -1.966 -3.092
C 1.357 -3.544 -1.355
C 1.636 -4.129 1.080
C -0.457 -5.239 2.618
O -1.305 -3.447 4.439
C 0.870 1.966 -1.224
C -1.687 1.662 -0.693
C -2.685 2.346 1.643
C -1.132 3.351 3.520
N -2.130 4.128 5.831
C 1.437 3.677 2.988
C 2.409 2.991 0.658
H -1.681 -0.832 -8.829
H 0.675 -2.777 -7.112
H -0.865 2.704 -6.080
H 3.560 2.296 -4.187
H -0.389 -3.984 -2.337
H 3.355 -3.610 2.069
H -2.005 -5.831 1.382
H 0.170 -6.876 3.693
H -1.557 -1.870 3.561
H -2.925 0.853 -2.104
H -4.684 2.105 2.008
H -0.878 4.135 7.261
H -3.737 3.240 6.329
H 2.668 4.473 4.414
H 4.411 3.213 0.301

0.0155 hartree higher:
30
positions
C -0.308 -0.997 -7.322
C 0.123 0.945 -5.802
C 2.004 0.974 -3.593
S 3.761 -1.932 -3.048
C 1.316 -3.496 -1.297
C 1.667 -4.037 1.098
C -0.441 -5.230 2.594
O -1.351 -3.430 4.435
C 0.891 1.880 -1.154
C -1.740 1.656 -0.716
C -2.694 2.399 1.665
C -1.142 3.327 3.522
N -2.156 4.152 5.894
C 1.479 3.740 2.957
C 2.430 2.990 0.619
H -1.707 -0.787 -8.789
H 0.696 -2.770 -7.101
H -0.854 2.702 -6.145
H 3.581 2.285 -4.197
H -0.388 -3.967 -2.287
H 3.338 -3.567 2.074
H -2.056 -5.870 1.422
H 0.172 -6.775 3.718
H -1.488 -1.876 3.580
H -2.895 0.816 -2.058
H -4.635 2.153 1.982
H -0.872 4.146 7.276
H -3.747 3.241 6.327
H 2.649 4.469 4.405
H 4.390 3.192 0.283